# Conformers, computed (gas phase, atoms numbered as in the SMILES, hydrogens last, from a machine-learned potential, ±0.1 kcal/mol)

## C#C[C@@]1(NC(=O)[C@]23CCCC[C@@H]2NCO3)Cc2ncc(C)nc21

| conformer | shape | ΔE (kcal/mol) |
| --- | --- | --- |
| 1 | C2-C3-N4-C5 -172°; C3-N4-C5-O6 -9°; N4-C5-C7-C8 -110°; C5 on C7 axial; O15 on C7 equatorial; N13 on C12 equatorial | 0.00 |
| 2 | C2-C3-N4-C5 68°; C3-N4-C5-O6 9°; N4-C5-C7-C8 -109°; C5 on C7 axial; O15 on C7 equatorial; N13 on C12 equatorial | 0.16 |
| 3 | C2-C3-N4-C5 68°; C3-N4-C5-O6 8°; N4-C5-C7-C8 165°; C5 on C7 axial; O15 on C7 equatorial; N13 on C12 equatorial; hydrogen bond N4-H···N13 1.96 Å | 3.43 |

## C#C[C@@]1(NC(=O)[C@]23CCCC[C@H]2NCO3)Cc2ncc(C)nc21

| conformer | shape | ΔE (kcal/mol) |
| --- | --- | --- |
| 1 | C2-C3-N4-C5 -175°; C3-N4-C5-O6 -8°; N4-C5-C7-C8 -110°; C5 on C7 equatorial; O15 on C7 axial; N13 on C12 equatorial | 0.00 |
| 2 | C2-C3-N4-C5 71°; C3-N4-C5-O6 7°; N4-C5-C7-C8 -116°; C5 on C7 axial; O15 on C7 equatorial; N13 on C12 axial | 1.27 |
| 3 | C2-C3-N4-C5 69°; C3-N4-C5-O6 8°; N4-C5-C7-C8 -116° | 2.44 |
| 4 | C2-C3-N4-C5 -177°; C3-N4-C5-O6 -2°; N4-C5-C7-C8 -108°; C5 on C7 equatorial; O15 on C7 axial; N13 on C12 equatorial | 3.22 |
| 5 | C2-C3-N4-C5 70°; C3-N4-C5-O6 8°; N4-C5-C7-C8 -105°; C5 on C7 equatorial; O15 on C7 axial; N13 on C12 equatorial | 4.24 |